**Tautomers, calculated (isolated molecules, 298.15 K, from a machine-learned potential, ±0.4 kcal/mol)**

tautomer A	tautomer B	ΔH (A to B) (kcal/mol)	ΔG (A to B) (kcal/mol)	B at equilibrium (%)
CC1C=C(O)N(Cl)C1	CC1CC(=O)N(Cl)C1	-21.5	-21.6	>99